Tautomers, calculated (isolated molecules, 298.15 K, ±0.04 eV)

{"tautomer_a": "CSC1CCC(C(CCOC2=CCC(=O)C=C2)=C(O)O)C1", "tautomer_b": "CSC1CCC(C(CCOc2ccc(O)cc2)C(=O)O)C1", "delta_h_a_to_b_ev": -1.767, "delta_g_a_to_b_ev": -1.785}
{"tautomer_a": "CSC1CCC(C(CCOc2ccc(O)cc2)=C(O)O)C1", "tautomer_b": "CSC1CCC(C(CCOc2ccc(O)cc2)C(=O)O)C1", "delta_h_a_to_b_ev": -1.062, "delta_g_a_to_b_ev": -1.103}
{"tautomer_a": "CSC1CCC(C(CCOC2=CCC(=O)C=C2)C(=O)O)C1", "tautomer_b": "CSC1CCC(C(CCOc2ccc(O)cc2)C(=O)O)C1", "delta_h_a_to_b_ev": -0.730, "delta_g_a_to_b_ev": -0.745}